## Computed bond dissociation enthalpies (gas phase, 298.15 K, some bonds left out, machine-learned potential, ±1.9 kJ/mol)

### C#CCS(=O)(=O)O

bond: radicals formed, bond dissociation enthalpy (kJ/mol)
C-C: [C]#C + [CH2]S(=O)(=O)O, 523
C-S: C#C[CH2] + O=[S](=O)O, 270
O-S: C#CC[S](=O)=O + [OH], 379
C-H: [C]#CCS(=O)(=O)O + [H], 562
C-H: C#C[CH]S(=O)(=O)O + [H], 384
O-H: C#CCS([O])(=O)=O + [H], 458

### O=P(O)(O)OC=CS

O-P: O=[P](O)OC=CS + [OH], 515
O-P: O=[P](O)O + [O]C=CS, 326
C-O: [O]P(=O)(O)O + [CH]=CS, 439
C-S: [CH]=COP(=O)(O)O + [SH], 378
O-H: [O]P(=O)(O)OC=CS + [H], 416
C-H: O=P(O)(O)O[C]=CS + [H], 471
C-H: O=P(O)(O)OC=[C]S + [H], 452
S-H: O=P(O)(O)OC=C[S] + [H], 333

### C[SiH2]C1CCC1

C-Si: [CH3] + [SiH2]C1CCC1, 375
C-Si: C[SiH2] + [CH]1CCC1, 361
C-H: [CH2][SiH2]C1CCC1 + [H], 424
Si-H: C[SiH]C1CCC1 + [H], 389
C-H: C[SiH2][C]1CCC1 + [H], 398
C-H: C[SiH2]C1[CH]CC1 + [H], 409
C-H: C[SiH2]C1C[CH]C1 + [H], 416

### CNC1CNCSC1

C-N: [CH3] + [NH]C1CNCSC1, 339
C-N: C[NH] + [CH]1CNCSC1, 344
C-H: [CH2]NC1CNCSC1 + [H], 379
N-H: C[N]C1CNCSC1 + [H], 394
C-H: CN[C]1CNCSC1 + [H], 386
N-H: CNC1C[N]CSC1 + [H], 399
C-H: CNC1CN[CH]SC1 + [H], 379
C-H: CNC1[CH]SCNC1 + [H], 391

### Oc1ccc(F)nc1

C-O: [OH] + Fc1cc[c]cn1, 466
C-F: Oc1cc[c]nc1 + [F], 528
O-H: [O]c1ccc(F)nc1 + [H], 366
C-H: Oc1[c]cc(F)nc1 + [H], 477
C-H: Oc1c[c]c(F)nc1 + [H], 480
C-H: Oc1[c]nc(F)cc1 + [H], 452

### ON=Cc1ncco1

N-O: [OH] + [N]=Cc1ncco1, 268
C-C: [CH]=NO + [c]1ncco1, 495
O-H: [O]N=Cc1ncco1 + [H], 352
C-H: ON=Cc1n[c]co1 + [H], 500
C-H: ON=Cc1nc[c]o1 + [H], 509

### C=C(CC(C)=O)C1CO1

C-C: C=[C]C1CO1 + [CH2]C(C)=O, 393
C-C: [CH2]C(=C)C1CO1 + C[C]=O, 291
C-C: C=C(C[C]=O)C1CO1 + [CH3], 353
C-C: C=[C]CC(C)=O + [CH]1CO1, 442
C-H: [CH]=C(CC(C)=O)C1CO1 + [H], 470
C-H: C=C([CH]C(C)=O)C1CO1 + [H], 361
C-H: [CH2]C(=O)CC(=C)C1CO1 + [H], 402
C-H: C=C(CC(C)=O)[C]1CO1 + [H], 398
C-H: C=C(CC(C)=O)C1[CH]O1 + [H], 436

### C1CC(C2CCN2)C1

C-C: [CH]1CCC1 + [CH]1CCN1, 367
C-H: [CH]1CC(C2CCN2)C1 + [H], 415
C-H: [CH]1CCC1C1CCN1 + [H], 415
C-H: C1C[C](C2CCN2)C1 + [H], 410
C-H: C1CC([C]2CCN2)C1 + [H], 385
C-H: [CH]1CNC1C1CCC1 + [H], 421
C-H: [CH]1CC(C2CCC2)N1 + [H], 393
N-H: C1CC(C2CC[N]2)C1 + [H], 391